Calculated positions (Å), relaxed molecules. Atoms in no particular order

25
C8H15NO
H 0.607 -0.970 0.224
H 1.862 -3.029 3.831
H 0.718 0.609 -3.078
H 0.470 -4.010 3.317
H -2.413 1.894 -1.510
N 0.044 -1.553 2.834
C -0.591 0.772 0.111
H -1.596 1.597 -3.047
H 1.204 2.622 -0.810
C -0.065 -0.293 0.730
H -1.054 0.089 2.647
H -0.425 3.304 -0.764
C -0.361 1.199 -1.312
C 0.583 0.260 -2.053
C -0.383 -0.577 2.118
H 1.984 -4.053 2.376
C 0.229 2.613 -1.298
O 0.903 -2.383 2.113
H 0.184 -0.753 -2.091
C -1.716 1.232 -2.026
H -2.158 0.237 -2.066
H 0.350 2.981 -2.318
C 1.324 -3.429 2.972
H 1.563 0.227 -1.577
H -1.261 1.416 0.678

SMILES: CO/N=C\C=C\C(C)(C)C


28
C7H17BrO2Si
O 1.109 -1.662 -0.060
H 1.574 2.518 -0.738
H -1.263 3.063 -1.956
Si -0.529 1.287 -0.391
H -2.109 2.087 1.335
H -2.022 -0.568 0.230
H -1.163 1.510 -2.783
O 0.050 -0.922 1.747
C -1.457 1.994 -1.851
H -2.534 1.863 -1.734
H -0.789 3.234 1.111
C -1.035 2.172 1.169
H 0.832 -1.323 -2.091
H -0.529 1.747 2.035
C -0.112 -1.416 0.499
H 2.162 -2.394 -1.605
H 0.903 -1.131 3.555
H -1.215 -0.957 -1.267
C 1.133 -2.115 -1.405
H 0.482 -2.981 -1.524
C -1.056 -0.536 -0.275
H 0.792 -2.645 2.619
C 1.309 1.462 -0.660
H 1.869 1.030 0.169
H 1.638 0.969 -1.576
C 1.012 -1.579 2.573
H 2.018 -1.423 2.194
Br -1.070 -3.284 0.682

SMILES: COC(Br)(C[Si](C)(C)C)OC


16
C7H6N2O
N -3.415 -1.799 1.155
C -0.190 -0.909 -0.091
C 0.793 0.067 0.351
C -1.666 -0.398 -0.173
C 1.598 0.883 0.725
H 2.091 2.830 1.348
C -2.651 -1.167 0.561
H 3.350 2.008 0.428
H 3.041 1.550 2.104
H -0.100 -1.840 0.468
N -0.268 -1.125 -1.539
C 2.573 1.871 1.176
H -1.760 0.665 0.035
H 0.439 -1.363 -2.214
O -2.281 -0.578 -2.638
C -1.552 -0.694 -1.697

SMILES: CC#C[C@@H]1NC(=O)[C@H]1C#N


21
C8H9NO2S
H -1.111 2.147 -0.252
O 1.973 2.595 -0.684
C -0.400 -1.915 0.085
C 0.809 2.851 -0.456
H -0.384 -4.722 1.898
O -0.629 -0.115 -1.603
C -0.187 -3.961 1.159
H -1.564 -2.364 1.845
H -0.729 4.382 -0.539
C -0.810 -0.540 -0.236
C 0.700 -4.117 0.133
H 1.202 0.321 -0.602
H -1.755 -0.236 0.204
C 0.140 0.518 -0.581
C 0.310 4.256 -0.238
N -0.147 1.874 -0.321
H 0.942 4.938 -0.797
S 0.765 -2.736 -0.875
H 0.395 4.498 0.822
H 1.305 -4.978 -0.097
C -0.825 -2.691 1.129

SMILES: CC(=O)N[C@@H]1O[C@H]1c1cccs1


25
C8H13NO3
C 0.802 -1.153 -0.894
C 1.831 -1.849 -0.022
O -1.105 2.512 0.775
H -2.516 -0.538 -0.964
H 1.725 -2.927 -0.152
H 3.866 -1.952 0.136
H -0.809 -2.573 -1.305
O -1.779 0.460 1.389
H -0.886 2.461 2.839
H 1.127 -1.232 -1.939
H -1.273 4.033 2.085
C -1.478 2.970 2.082
H -1.465 -0.480 -2.382
C 0.690 0.334 -0.598
C -1.291 1.205 0.577
O 1.582 1.061 -0.239
H -2.532 2.777 2.262
N 3.180 -1.468 -0.427
H 1.603 -1.625 1.029
C -0.779 0.774 -0.777
H 3.305 -0.477 -0.266
H -0.810 1.629 -1.450
C -0.635 -1.646 -0.761
H -0.871 -1.816 0.290
C -1.482 -0.483 -1.292

SMILES: COC(=O)[C@@H]1CC[C@H](CN)C1=O


23
C7H11BO4
C -1.707 2.865 -0.309
H -2.119 2.985 0.681
O -0.941 -0.566 -2.645
C 0.959 -1.189 1.836
C 0.045 -1.364 0.873
C -1.059 -1.061 -1.312
H 1.036 -1.979 2.577
H 3.641 0.622 2.653
C -1.037 1.770 -0.651
H 0.713 1.356 1.237
O 3.129 -0.186 2.584
H -2.076 -1.279 -1.001
C -0.447 -1.877 -2.357
H -1.012 -2.686 -2.800
B 1.925 0.037 1.988
H -0.578 -2.253 0.876
C -0.193 -0.413 -0.271
H 0.752 -0.121 -0.739
O 1.619 1.293 1.570
O -0.816 0.767 0.265
H 0.631 -1.973 -2.385
H -1.842 3.649 -1.036
H -0.623 1.604 -1.637

SMILES: C=CO[C@@H](/C=C\B(O)O)[C@@H]1CO1


17
C4H8N2O3
H 1.145 -0.538 1.407
H -2.406 -0.206 -0.991
C 1.670 -0.796 -0.612
H -0.912 -0.600 -1.849
H -1.636 -1.778 -0.753
O -0.093 1.587 2.188
N 0.076 2.005 1.054
O 1.560 -0.073 -1.575
N -0.454 1.267 0.016
C 0.660 -0.903 0.496
H 0.070 1.491 -0.822
C -1.449 -0.718 -0.911
H -1.249 -0.234 1.165
C -0.653 -0.159 0.258
H 2.570 -1.422 -0.491
O 0.635 3.043 0.744
H 0.467 -1.964 0.675

SMILES: C[C@@H](CC=O)N[N+](=O)[O-]


29
C12H14O3
H 0.988 -1.495 1.436
H -0.743 5.494 -1.343
C -1.410 3.471 -1.087
C -0.476 4.494 -1.032
H -1.132 -2.557 2.124
H -1.692 -2.579 0.440
H -2.400 -0.201 0.876
C 0.311 -1.710 0.608
H 2.131 -5.588 -0.203
C -0.271 -0.386 0.109
H 1.837 -2.166 -0.847
H 0.281 -2.880 -1.206
C 1.152 2.938 -0.166
C 1.419 -3.921 0.239
H 2.144 2.707 0.194
C -1.399 -0.524 1.150
H 1.548 5.006 -0.520
C -1.081 2.177 -0.685
C 0.809 4.218 -0.568
C -1.090 -2.039 1.171
O 1.427 -4.166 1.417
C 0.962 -2.634 -0.389
O 1.842 -4.805 -0.689
H -0.654 -0.479 -0.913
H -2.412 3.671 -1.441
H -1.827 1.399 -0.726
C 0.207 1.913 -0.225
H -1.100 -0.046 2.082
O 0.635 0.689 0.194

SMILES: O=C(O)C[C@@H]1CC[C@H]1Oc1ccccc1